**Isomers (calculated, isolated molecules, 298.15 K)**

**C7H12O3 (±0.8 kJ/mol)**

isomer: ΔH relative to the lowest isomer listed (kJ/mol)
C=C[C@@H](CO)O/C=C/CO: 2.2
C=C[C@@H](CO)O/C=C\CO: 0.0

**C4H7N3O2S (±1.9 kJ/mol)**

Cc1n[nH]nc1S(C)(=O)=O: 97.9
CS(=O)(=O)c1nc(N)c[nH]1: 16.3
CS(=O)(=O)c1c[nH]c(N)n1: 0.0
CS(=O)(=O)c1cc(N)n[nH]1: 61.5
CS(=O)(=O)c1cc(N)[nH]n1: 72.0
COCNc1nnsc1O: 141.5

**C9H8O (±0.8 kJ/mol)**

C#C[C@@H]1CC[C@H](C#C)C1=O: 2.1
C#C[C@@H]1CC[C@@H](C#C)C1=O: 0.0

**C9H9FO2S (±2 kJ/mol)**

C[S@@](=O)C(=O)Cc1ccc(F)cc1: 84.2
O=C1OC[C@@H](CF)[C@@H]1c1cccs1: 0.0
C=C[C@@H](OC(=O)CF)c1cccs1: 80.6
C=C[C@@H](F)OC(=O)Cc1cccs1: 47.4

**C8H8FNO (±0.9 kJ/mol)**

C/[N+]([O-])=C/c1ccc(F)cc1: 0.0
C/[N+]([O-])=C\c1ccc(F)cc1: 26.9

**C7H12N2OS (±2 kJ/mol)**

C=C[C@@H](N/C=C\S)NC(C)=O: 19.2
CC(=O)CNC(=S)NC1CC1: 9.9
CN(C)CSC(=O)CCC#N: 0.0

**C3H9OP (±1 kJ/mol)**

CP(C)CO: 0.0
OCCCP: 28.9

**C6H10F3OPS (±0.9 kJ/mol)**

C[P@@](CC(F)(F)F)[C@@H]1COSC1: 0.8
C[P@@](CC(F)(F)F)[C@H]1COSC1: 0.0